# Bonds broken and formed (computed, isolated molecules, 298.15 K, bond dissociation enthalpies in kcal/mol, from a machine-learned potential, ±0.6 kcal/mol)

O=C(O)C1CCC(CCl)CC1 + chlorine, ClCl → O=C(O)C1CCC(Cl)(CCl)CC1 + hydrogen chloride, Cl; broken C-H in O=C(O)C1CCC(CCl)CC1 95.8, Cl-Cl in chlorine, ClCl 57.8; formed C-Cl in O=C(O)C1CCC(Cl)(CCl)CC1 81.6, H-Cl in hydrogen chloride, Cl 103.0; ΔH 153.6 - 184.6 = -31.0 kcal/mol